Conformers of CS(=O)(=O)[C@]1(O)CC[C@@H](N)[C@@H]1[N+](=O)[O-], calculated (gas phase, atoms numbered as in the SMILES, hydrogens last, ±0.1 kcal/mol):

conformer: shape, ΔE (kcal/mol)
- 1: C1-S2-C5-O6 -21°; S2-C5-O6-H18 79°; C8-C9-N10-H24 -58°; C9-C11-N12-O13 24°; hydrogen bond O6-H···O14 2.14 Å, 0.00
- 2: C1-S2-C5-O6 43°; S2-C5-O6-H18 82°; C8-C9-N10-H24 -54°; C9-C11-N12-O13 -177°; hydrogen bond O6-H···O13 2.04 Å, 0.22
- 3: C1-S2-C5-O6 -65°; S2-C5-O6-H18 -54°; C8-C9-N10-H24 64°; C9-C11-N12-O13 -37°, 0.68
- 4: C1-S2-C5-O6 -66°; S2-C5-O6-H18 -52°; C8-C9-N10-H24 -69°; C9-C11-N12-O13 144°; hydrogen bond O6-H···O4 2.28 Å, 1.03
- 5: C1-S2-C5-O6 -60°; S2-C5-O6-H18 -51°; C8-C9-N10-H24 -175°; C9-C11-N12-O13 160°, 1.35